Enthalpies of homolysis, calculated (gas phase, 298.15 K, ±0.02 eV)

COc1csc(OC)n1:

bond	radicals formed	enthalpy of homolysis (eV)
C-O	[CH3] + COc1nc([O])cs1	2.424
C-O	C[O] + COc1n[c]cs1	4.529
C-O	COc1cs[c]n1 + C[O]	4.532
C-O	COc1csc([O])n1 + [CH3]	2.140
C-H	[CH2]Oc1csc(OC)n1 + [H]	4.253
C-H	COc1[c]sc(OC)n1 + [H]	5.039
C-H	[CH2]Oc1nc(OC)cs1 + [H]	4.312

COc1nc(Br)cs1:

bond	radicals formed	enthalpy of homolysis (eV)
C-O	[CH3] + [O]c1nc(Br)cs1	2.506
C-O	C[O] + Brc1cs[c]n1	4.569
C-Br	COc1n[c]cs1 + [Br]	3.563
C-H	[CH2]Oc1nc(Br)cs1 + [H]	4.326
C-H	COc1nc(Br)[c]s1 + [H]	5.206

COc1nc(C)cs1:

bond	radicals formed	enthalpy of homolysis (eV)
C-O	[CH3] + Cc1csc([O])n1	2.462
C-O	C[O] + Cc1cs[c]n1	4.508
C-C	COc1n[c]cs1 + [CH3]	4.638
C-H	[CH2]Oc1nc(C)cs1 + [H]	4.305
C-H	[CH2]c1csc(OC)n1 + [H]	3.869
C-H	COc1nc(C)[c]s1 + [H]	5.138

COc1nc(CO)cs1:

bond	radicals formed	enthalpy of homolysis (eV)
C-O	[CH3] + [O]c1nc(CO)cs1	2.468
C-O	C[O] + OCc1cs[c]n1	4.533
C-C	COc1n[c]cs1 + [CH2]O	4.467
C-O	[CH2]c1csc(OC)n1 + [OH]	3.517
C-H	[CH2]Oc1nc(CO)cs1 + [H]	4.317
C-H	COc1nc([CH]O)cs1 + [H]	3.518
O-H	COc1nc(C[O])cs1 + [H]	4.576
C-H	COc1nc(CO)[c]s1 + [H]	5.157

COc1nc(F)cs1:

bond	radicals formed	enthalpy of homolysis (eV)
C-O	[CH3] + [O]c1nc(F)cs1	2.421
C-O	C[O] + Fc1cs[c]n1	4.580
C-F	COc1n[c]cs1 + [F]	5.519
C-H	[CH2]Oc1nc(F)cs1 + [H]	4.322
C-H	COc1nc(F)[c]s1 + [H]	5.245

COc1nc(N)cs1:

bond	radicals formed	enthalpy of homolysis (eV)
C-O	[CH3] + Nc1csc([O])n1	2.129
C-O	C[O] + Nc1cs[c]n1	4.525
C-N	COc1n[c]cs1 + [NH2]	4.630
C-H	[CH2]Oc1nc(N)cs1 + [H]	4.302
N-H	COc1nc([NH])cs1 + [H]	3.711
C-H	COc1nc(N)[c]s1 + [H]	4.838

COc1nc(O)cs1:

bond	radicals formed	enthalpy of homolysis (eV)
C-O	[CH3] + [O]c1nc(O)cs1	2.216
C-O	C[O] + Oc1cs[c]n1	4.546
C-O	COc1n[c]cs1 + [OH]	4.983
C-H	[CH2]Oc1nc(O)cs1 + [H]	4.310
O-H	COc1nc([O])cs1 + [H]	3.437
C-H	COc1nc(O)[c]s1 + [H]	5.061